Effects of one substituent, calculated (gas phase, 298.15 K, ±2 kJ/mol)

Bond dissociation enthalpy:

| substituent | molecule | product | bond dissociation enthalpy (kJ/mol) |
| --- | --- | --- | --- |
| 4-aminophenyl | C=CC(=O)OCc1ccc(N)cc1 | [CH]=C + Nc1ccc(CO[C]=O)cc1 | 435.1 |
| methylthio | C=CC(=O)OCSC | [CH]=C + CSCO[C]=O | 435.3 |
| isopropyl | C=CC(=O)OCC(C)C | [CH]=C + CC(C)CO[C]=O | 437.0 |
| carbamoyl | C=CC(=O)OCC(N)=O | [CH]=C + NC(=O)CO[C]=O | 440.9 |
| bromo | C=CC(=O)OCBr | [CH]=C + O=[C]OCBr | 441.4 |

Deprotonation enthalpy:

| substituent | molecule | product | deprotonation enthalpy (kJ/mol) |
| --- | --- | --- | --- |
| nitro | O=[N+]([O-])CNc1cccc(Cl)c1 | O=[N+]([O-])[CH-]Nc1cccc(Cl)c1 | 1440.2 |
| formyl | O=CCNc1cccc(Cl)c1 | O=C[CH-]Nc1cccc(Cl)c1 | 1455.3 |
| acetyl | CC(=O)CNc1cccc(Cl)c1 | CC(=O)[CH-]Nc1cccc(Cl)c1 | 1467.1 |
| methylsulfonyl | CS(=O)(=O)CNc1cccc(Cl)c1 | CS(=O)(=O)[CH-]Nc1cccc(Cl)c1 | 1487.7 |
| carbamoyl | NC(=O)CNc1cccc(Cl)c1 | NC(=O)[CH-]Nc1cccc(Cl)c1 | 1509.5 |

Proton affinity:

| substituent | molecule | product | proton affinity (kJ/mol) |
| --- | --- | --- | --- |
| carbamoyl | NC(=O)c1cccc(OCC=O)c1 | NC(=O)c1cccc([OH+]CC=O)c1 | 797.8 |
| methoxycarbonyl | COC(=O)c1cccc(OCC=O)c1 | COC(=O)c1cccc([OH+]CC=O)c1 | 798.3 |
| acetoxy | CC(=O)Oc1cccc(OCC=O)c1 | CC(=O)Oc1cccc([OH+]CC=O)c1 | 807.4 |
| methyl | Cc1cccc(OCC=O)c1 | Cc1cccc([OH+]CC=O)c1 | 808.2 |
| ethyl | CCc1cccc(OCC=O)c1 | CCc1cccc([OH+]CC=O)c1 | 809.5 |